## Conformers (calculated, isolated molecules, atoms numbered as in the SMILES, hydrogens last, from a machine-learned potential, ±0.4 kJ/mol)

### NC[C@@H](C[C@H]1C[C@H](CO)CCCN1)c1ccc2nnoc2c1

conformer,shape,ΔE (kJ/mol)
1,H23-N1-C2-C3 58°; N1-C2-C3-C4 -179°; C2-C3-C4-C5 -61°; C3-C4-C5-C6 -177°; C6-C7-C8-O9 179°,0.0
2,H23-N1-C2-C3 -176°; N1-C2-C3-C4 175°; C2-C3-C4-C5 -153°; C3-C4-C5-C6 179°; C6-C7-C8-O9 67°,0.8
3,H23-N1-C2-C3 -64°; N1-C2-C3-C4 -179°; C2-C3-C4-C5 -58°; C3-C4-C5-C6 -177°; C6-C7-C8-O9 177°,3.1
4,H23-N1-C2-C3 -55°; N1-C2-C3-C4 169°; C2-C3-C4-C5 78°; C3-C4-C5-C6 174°; C6-C7-C8-O9 179°,3.2
5,H23-N1-C2-C3 -58°; N1-C2-C3-C4 179°; C2-C3-C4-C5 -157°; C3-C4-C5-C6 178°; C6-C7-C8-O9 172°,6.4

### NCC(CN)C(=O)c1ccc(S(=O)(=O)Nc2nnno2)cc1F

conformer,shape,ΔE (kJ/mol)
1,H24-N1-C2-C3 175°; N1-C2-C3-C4 80°; C2-C3-C4-N5 -57°; C3-C4-N5-H31 -75°; C2-C3-C6-O7 126°; hydrogen bond N1-H···N5 2.25 Å,0.0
2,H24-N1-C2-C3 -75°; N1-C2-C3-C4 63°; C2-C3-C4-N5 51°; C3-C4-N5-H31 66°; C2-C3-C6-O7 127°,9.2
3,H24-N1-C2-C3 169°; N1-C2-C3-C4 66°; C2-C3-C4-N5 53°; C3-C4-N5-H31 68°; C2-C3-C6-O7 127°,11.0
4,H24-N1-C2-C3 70°; N1-C2-C3-C4 -163°; C2-C3-C4-N5 -54°; C3-C4-N5-H31 62°; C2-C3-C6-O7 113°,16.0
5,H24-N1-C2-C3 55°; N1-C2-C3-C4 57°; C2-C3-C4-N5 177°; C3-C4-N5-H31 67°; C2-C3-C6-O7 90°,16.8

### NC[C@@H](CO)[C@@H]1CC[C@H]1N

conformer,shape,ΔE (kJ/mol)
1,H11-N1-C2-C3 -80°; N1-C2-C3-C4 -67°; C2-C3-C4-O5 66°; C3-C4-O5-H18 -38°; C2-C3-C6-C7 155°; hydrogen bond O5-H···N1 1.96 Å,0.0
2,H11-N1-C2-C3 -76°; N1-C2-C3-C4 54°; C2-C3-C4-O5 54°; C3-C4-O5-H18 69°; C2-C3-C6-C7 53°; hydrogen bond O5-H···N10 1.97 Å,5.3
3,H11-N1-C2-C3 -172°; N1-C2-C3-C4 62°; C2-C3-C4-O5 -68°; C3-C4-O5-H18 46°; C2-C3-C6-C7 169°; hydrogen bond O5-H···N1 1.97 Å,7.3
4,H11-N1-C2-C3 170°; N1-C2-C3-C4 -64°; C2-C3-C4-O5 68°; C3-C4-O5-H18 -46°; C2-C3-C6-C7 165°; hydrogen bond O5-H···N1 2.01 Å,10.1

### NC[C@@H](CO)[C@H]1CC[C@@H]1N

conformer,shape,ΔE (kJ/mol)
1,H11-N1-C2-C3 -173°; N1-C2-C3-C4 62°; C2-C3-C4-O5 -68°; C3-C4-O5-H18 47°; C2-C3-C6-C7 66°; hydrogen bond O5-H···N1 1.99 Å,0.0
2,H11-N1-C2-C3 -175°; N1-C2-C3-C4 65°; C2-C3-C4-O5 -66°; C3-C4-O5-H18 43°; C2-C3-C6-C7 -46°; hydrogen bond O5-H···N1 1.96 Å,7.2
3,H11-N1-C2-C3 177°; N1-C2-C3-C4 -67°; C2-C3-C4-O5 60°; C3-C4-O5-H18 -38°; C2-C3-C6-C7 152°; hydrogen bond O5-H···N1 1.93 Å,7.4
4,H11-N1-C2-C3 53°; N1-C2-C3-C4 56°; C2-C3-C4-O5 55°; C3-C4-O5-H18 162°; C2-C3-C6-C7 65°,11.0
5,H11-N1-C2-C3 -175°; N1-C2-C3-C4 64°; C2-C3-C4-O5 -171°; C3-C4-O5-H18 166°; C2-C3-C6-C7 61°; hydrogen bond N10-H···O5 2.27 Å,11.3